Computed conformers (gas phase, atoms numbered as in the SMILES, hydrogens last, ±0.1 kcal/mol)

S=C(COc1ccccc1)C1CCC1

conformer: shape, energy above the lowest (kcal/mol)
- 1: S1-C2-C3-O4 -150°; C2-C3-O4-C5 76°; C3-O4-C5-C6 -1°; S1-C2-C11-C12 -13°, 0.00
- 2: S1-C2-C3-O4 152°; C2-C3-O4-C5 175°; C3-O4-C5-C6 1°; S1-C2-C11-C12 10°, 1.08
- 3: S1-C2-C3-O4 152°; C2-C3-O4-C5 173°; C3-O4-C5-C6 2°; S1-C2-C11-C12 117°, 1.10
- 4: S1-C2-C3-O4 -155°; C2-C3-O4-C5 -178°; C3-O4-C5-C6 2°; S1-C2-C11-C12 98°, 1.50
- 5: S1-C2-C3-O4 -140°; C2-C3-O4-C5 79°; C3-O4-C5-C6 178°; S1-C2-C11-C12 106°, 2.00

S=C(CS)c1cccs1

- 1: S1-C2-C3-S4 99°; C2-C3-S4-H12 -61°; S1-C2-C5-C6 -178°, 0.00
- 2: S1-C2-C3-S4 99°; C2-C3-S4-H12 64°; S1-C2-C5-C6 174°, 0.79
- 3: S1-C2-C3-S4 97°; C2-C3-S4-H12 -62°; S1-C2-C5-C6 -3°, 0.88
- 4: S1-C2-C3-S4 97°; C2-C3-S4-H12 70°; S1-C2-C5-C6 -10°, 1.65
- 5: S1-C2-C3-S4 -109°; C2-C3-S4-H12 164°; S1-C2-C5-C6 -179°, 1.87

S=C(Cc1ccc(Cl)cc1)C1CCC1

- 1: S1-C2-C3-C4 119°; C2-C3-C4-C5 108°; S1-C2-C11-C12 21°, 0.00
- 2: S1-C2-C3-C4 109°; C2-C3-C4-C5 105°; S1-C2-C11-C12 116°, 0.01
- 3: S1-C2-C3-C4 112°; C2-C3-C4-C5 111°; S1-C2-C11-C12 120°, 0.02
- 4: S1-C2-C3-C4 119°; C2-C3-C4-C5 113°; S1-C2-C11-C12 14°, 0.06

S=C(Cc1ccccc1)c1ccc(Cl)cc1

- 1: S1-C2-C3-C4 -113°; C2-C3-C4-C5 40°; S1-C2-C10-C11 6°, 0.00
- 2: S1-C2-C3-C4 -109°; C2-C3-C4-C5 -113°; S1-C2-C10-C11 23°, 0.33
- 3: S1-C2-C3-C4 -105°; C2-C3-C4-C5 -105°; S1-C2-C10-C11 -152°, 0.44
- 4: S1-C2-C3-C4 -102°; C2-C3-C4-C5 82°; S1-C2-C10-C11 30°, 0.56

S=C(Cc1ccccc1)c1ccccc1

- 1: S1-C2-C3-C4 114°; C2-C3-C4-C5 -45°; S1-C2-C10-C11 -11°, 0.00
- 2: S1-C2-C3-C4 112°; C2-C3-C4-C5 -58°; S1-C2-C10-C11 162°, 0.11
- 3: S1-C2-C3-C4 105°; C2-C3-C4-C5 -74°; S1-C2-C10-C11 151°, 0.32
- 4: S1-C2-C3-C4 101°; C2-C3-C4-C5 94°; S1-C2-C10-C11 148°, 0.42

S=C(Cc1cccs1)C1CC1

- 1: S1-C2-C3-C4 119°; C2-C3-C4-C5 115°; S1-C2-C9-C10 -35°, 0.00
- 2: S1-C2-C3-C4 117°; C2-C3-C4-C5 -56°; S1-C2-C9-C10 -31°, 0.25